Geometry, computed (gas phase, Å, at the energy minimum)

C1CC[C@@H]2N[C@@H]3OCCC[C@@H]3C[C@@H]2C1, C12H21NO:

Rotational constants (GHz): 1.476, 0.469, 0.461

35
C1CC[C@@H]2N[C@@H]3OCCC[C@@H]3C[C@@H]2C1 C12H21NO
C 2.175 -0.172 -2.334
H -3.091 0.192 -0.910
H 2.787 -1.668 -0.937
H -1.095 -1.416 -0.583
H 3.516 1.233 -0.331
H -0.564 1.700 1.533
H -0.944 2.095 -0.903
C -2.537 1.161 0.927
H 1.230 1.913 -1.285
C -1.375 -1.483 0.471
C 1.593 0.584 0.369
H 1.110 -1.507 0.494
H 1.416 -0.741 2.039
H 4.118 -0.738 -1.611
H -1.073 -2.471 0.826
H -2.808 2.159 0.571
H -0.850 -0.526 2.308
C -0.596 -0.423 1.249
H -4.374 0.231 0.294
O 0.849 -0.007 -1.863
H 3.594 -0.105 0.803
C -2.880 -1.301 0.618
C -3.300 0.090 0.156
C -1.025 0.987 0.833
C 3.096 -0.665 -1.233
H -3.162 -1.434 1.668
H 2.546 0.784 -2.730
C 3.036 0.292 -0.046
N -0.597 1.223 -0.539
H 2.119 -0.881 -3.158
C 0.929 -0.600 1.072
C 0.783 1.005 -0.854
H 1.600 1.438 1.053
H -2.816 1.120 1.983
H -3.411 -2.065 0.048

C1CC[C@@H]2N[C@@H]3OCCC[C@H]3C[C@@H]2C1, C12H21NO:

Rotational constants (GHz): 1.502, 0.453, 0.403

35
C1CC[C@@H]2N[C@@H]3OCCC[C@H]3C[C@@H]2C1 C12H21NO
H -1.451 0.870 3.225
H -0.460 1.849 1.292
C -0.770 -1.772 2.710
C -0.284 0.886 -1.139
H 1.806 0.468 -4.298
C 1.984 0.509 -2.121
C 0.564 -0.021 1.481
C -0.135 0.194 -3.426
H -0.060 -0.894 -3.329
H -2.706 1.010 2.007
C -0.719 0.779 1.223
H -0.040 1.960 -1.021
H -0.965 -2.842 2.797
C 0.273 -1.513 1.628
H -0.098 -1.909 0.681
N -1.209 0.452 -0.114
H 0.731 -0.958 -1.160
H 1.203 -2.038 1.859
H 1.907 1.321 0.472
C -2.060 -1.021 2.402
H 1.121 1.901 -3.552
C 1.580 0.280 0.378
O -0.939 0.727 -2.383
C 1.004 0.091 -1.023
H -2.102 0.902 -0.280
H -2.798 -1.189 3.188
H 2.470 -0.343 0.500
H 2.711 -0.290 -2.270
H -0.674 0.412 -4.346
H 2.546 1.385 -1.790
C 1.245 0.824 -3.433
H 0.978 0.333 2.432
H -0.380 -1.439 3.678
H -2.484 -1.400 1.470
C -1.789 0.474 2.264

C1CC[C@@H]2N[C@@H]3OCCC[C@H]3C[C@H]2C1, C12H21NO:

Rotational constants (GHz): 1.746, 0.404, 0.342

35
C1CC[C@@H]2N[C@@H]3OCCC[C@H]3C[C@H]2C1 C12H21NO
C -0.862 -0.641 0.892
H -2.526 1.394 1.740
C 0.031 -2.975 0.375
H -2.040 3.844 1.586
H -0.227 -0.617 1.786
H -0.887 1.759 2.251
H 2.719 -2.949 -0.349
H 2.475 -3.550 -1.998
C -0.236 -1.567 -0.142
H 0.648 -2.912 1.278
H 1.065 -4.764 -0.295
C 0.341 1.272 -0.176
H -0.452 4.634 -0.180
O 1.660 -1.746 -1.647
H 1.025 1.324 0.693
H -0.888 -1.621 -1.020
H -2.420 3.160 0.015
C 1.993 -3.039 -1.168
C -1.557 1.748 1.384
C -1.678 3.159 0.818
H -1.834 -1.030 1.208
C 1.072 -0.966 -0.630
H 1.709 0.687 -1.578
H 0.103 -3.965 -1.538
H 0.372 3.747 1.088
H 1.777 -0.935 0.229
H -0.904 -3.458 0.664
C 0.214 2.667 -0.764
H -0.451 2.612 -1.630
C -0.341 3.645 0.265
N 0.841 0.343 -1.183
C -1.006 0.775 0.347
C 0.763 -3.791 -0.686
H 1.188 3.004 -1.127
H -1.687 0.750 -0.512

C1CC[C@@H]2N[C@@H]3SCC[C@@H]3SC[C@H]2C1, C11H19NS2:

Rotational constants (GHz): 1.043, 0.358, 0.283

33
C1CC[C@@H]2N[C@@H]3SCC[C@@H]3SC[C@H]2C1 C11H19NS2
C 3.539 -1.033 0.011
S 1.511 -0.818 1.798
H -2.578 0.284 2.425
C -3.262 0.387 -0.965
H -0.286 0.165 2.924
H -2.278 1.619 1.324
C -1.066 -0.119 0.940
H 1.403 1.487 -0.583
H -1.706 0.055 -2.440
H -3.226 1.472 -1.106
C 2.491 -0.040 0.498
H -4.467 0.570 0.819
H 4.242 -1.297 0.802
S 2.876 0.381 -2.127
C 0.061 0.260 1.894
C -2.381 0.529 1.379
H -1.186 -1.208 0.995
H -4.071 0.015 -1.595
H 3.005 0.829 0.916
N 0.472 -0.250 -1.086
H -3.692 -0.993 0.626
C 1.677 0.443 -0.729
C -1.933 -0.214 -1.408
H 0.568 -1.254 -1.006
C -3.544 0.084 0.501
C 4.225 -0.352 -1.160
C -0.778 0.243 -0.523
H 3.044 -1.946 -0.326
H 0.373 1.299 1.760
H 4.766 -1.051 -1.793
H 4.913 0.420 -0.817
H -0.720 1.338 -0.584
H -1.991 -1.307 -1.367